Bond dissociation enthalpies of C#CCOCC1CC1, computed (gas phase, 298.15 K, ±1.9 kJ/mol)

| bond | radicals formed | bond dissociation enthalpy (kJ/mol) |
| --- | --- | --- |
| C-O | C#C[CH2] + [O]CC1CC1 | 300.5 |
| C-O | C#CC[O] + [CH2]C1CC1 | 353.4 |
| C-H | C#C[CH]OCC1CC1 + hydrogen atom, [H] | 357.7 |
| C-H | C#CCO[CH]C1CC1 + hydrogen atom, [H] | 397.1 |
| C-C | C#CCO[CH2] + [CH]1CC1 | 404.5 |
| C-H | C#CCOC[C]1CC1 + hydrogen atom, [H] | 450.2 |
| C-H | C#CCOCC1[CH]C1 + hydrogen atom, [H] | 456.8 |
| C-C | [C]#C + [CH2]OCC1CC1 | 500.1 |
| C-H | [C]#CCOCC1CC1 + hydrogen atom, [H] | 555.1 |